# Computed bond lengths and angles (gas phase, atoms numbered as in the SMILES, hydrogens last)

## C[C@@H]([C@@H]1C[C@H]2[C@@H]1CC[C@]2(CN)N(C)C)C(F)(F)N(O)C#N

bond: length (Å)
C1-C2: 1.526
C2-C3: 1.521
C3-C4: 1.542
C4-C5: 1.549
C5-C6: 1.557
C6-C7: 1.540
C7-C8: 1.541
C8-C9: 1.548
C9-C10: 1.529
C10-N11: 1.457
C9-N12: 1.481
N12-C13: 1.453
N12-C14: 1.454
C2-C15: 1.513
C15-F16: 1.367
C15-F17: 1.343
C15-N18: 1.452
N18-O19: 1.409
N18-C20: 1.358
C20#N21: 1.159
C6-C3: 1.552
C9-C5: 1.531
C1-H22: 1.088
C1-H23: 1.089
C1-H24: 1.088
C2-H25: 1.091
C3-H26: 1.092
C4-H27: 1.087
C4-H28: 1.091
C5-H29: 1.087
C6-H30: 1.088
C7-H31: 1.090
C7-H32: 1.089
C8-H33: 1.089
C8-H34: 1.092
C10-H35: 1.096
C10-H36: 1.090
N11-H37: 1.013
N11-H38: 1.010
C13-H39: 1.100
C13-H40: 1.089
C13-H41: 1.087
C14-H42: 1.099
C14-H43: 1.085
C14-H44: 1.090
O19-H45: 0.969

angle: value (degrees)
C1-C2-C3: 111.1
C1-C2-C15: 110.1
C3-C2-C15: 110.5
C2-C3-C4: 117.0
C2-C3-C6: 122.2
C4-C3-C6: 88.8
C3-C4-C5: 89.3
C4-C5-C6: 88.4
C4-C5-C9: 116.6
C6-C5-C9: 109.1
C5-C6-C7: 104.7
C5-C6-C3: 88.6
C7-C6-C3: 118.3
C6-C7-C8: 107.3

## C[C@@H]([C@@H]1C[C@H]2[C@H]1CC[C@@]2(CN)N(C)C)C(F)(F)N(O)C#N

bond: length (Å)
C1-C2: 1.527
C2-C3: 1.521
C3-C4: 1.569
C4-C5: 1.552
C5-C6: 1.509
C6-C7: 1.514
C7-C8: 1.565
C8-C9: 1.581
C9-C10: 1.532
C10-N11: 1.455
C9-N12: 1.474
N12-C13: 1.456
N12-C14: 1.457
C2-C15: 1.518
C15-F16: 1.354
C15-F17: 1.349
C15-N18: 1.450
N18-O19: 1.417
N18-C20: 1.353
C20#N21: 1.159
C6-C3: 1.553
C9-C5: 1.541
C1-H22: 1.088
C1-H23: 1.089
C1-H24: 1.087
C2-H25: 1.094
C3-H26: 1.093
C4-H27: 1.088
C4-H28: 1.090
C5-H29: 1.098
C6-H30: 1.092
C7-H31: 1.092
C7-H32: 1.090
C8-H33: 1.087
C8-H34: 1.088
C10-H35: 1.092
C10-H36: 1.097
N11-H37: 1.012
N11-H38: 1.010
C13-H39: 1.086
C13-H40: 1.090
C13-H41: 1.098
C14-H42: 1.087
C14-H43: 1.099
C14-H44: 1.089
O19-H45: 0.963

angle: value (degrees)
C1-C2-C3: 111.1
C1-C2-C15: 109.2
C3-C2-C15: 111.7
C2-C3-C4: 117.4
C2-C3-C6: 121.1
C4-C3-C6: 85.6
C3-C4-C5: 85.4
C4-C5-C6: 87.7
C4-C5-C9: 142.0
C6-C5-C9: 105.8
C5-C6-C7: 102.9
C5-C6-C3: 87.4
C7-C6-C3: 138.8
C6-C7-C8: 99.7

## C/N=C(/O)C[N+](=O)[O-]

bond: length (Å)
C1-N2: 1.448
N2=C3: 1.259
C3-O4: 1.351
C3-C5: 1.504
C5-N6: 1.500
N6=O7: 1.220
N6-O8: 1.218
C1-H9: 1.094
C1-H10: 1.090
C1-H11: 1.087
O4-H12: 0.965
C5-H13: 1.085
C5-H14: 1.086

angle: value (degrees)
C1-N2-C3: 119.9
N2-C3-O4: 120.8
N2-C3-C5: 128.4
O4-C3-C5: 110.8
C3-C5-N6: 111.8
C5-N6-O7: 116.2
C5-N6-O8: 117.8
O7-N6-O8: 125.9

## O=Cc1ccc2c(C(F)(F)F)c[nH]c2c1

bond: length (Å)
O1=C2: 1.211
C2-C3: 1.476
C3:C4: 1.408
C4:C5: 1.381
C5:C6: 1.401
C6:C7: 1.431
C7-C8: 1.478
C8-F9: 1.342
C8-F10: 1.338
C8-F11: 1.342
C7:C12: 1.367
C12:N13: 1.366
N13:C14: 1.378
C14:C15: 1.387
C15:C3: 1.388
C14:C6: 1.414
C2-H16: 1.104
C4-H17: 1.082
C5-H18: 1.080
C12-H19: 1.076
N13-H20: 1.002
C15-H21: 1.081

angle: value (degrees)
O1-C2-C3: 124.4
C2-C3-C4: 119.0
C2-C3-C15: 119.5
C4-C3-C15: 121.5
C3-C4-C5: 121.4
C4-C5-C6: 118.1
C5-C6-C7: 134.1
C5-C6-C14: 119.7
C7-C6-C14: 106.2
C6-C7-C8: 126.7
C6-C7-C12: 107.6
C8-C7-C12: 125.7
C7-C8-F9: 112.1
C7-C8-F10: 111.6

## C=C[C@@H](OC)S/C=C/CC(=O)O

bond: length (Å)
C1=C2: 1.331
C2-C3: 1.494
C3-O4: 1.394
O4-C5: 1.416
C3-S6: 1.840
S6-C7: 1.750
C7=C8: 1.334
C8-C9: 1.494
C9-C10: 1.506
C10=O11: 1.201
C10-O12: 1.350
C1-H13: 1.080
C1-H14: 1.080
C2-H15: 1.082
C3-H16: 1.097
C5-H17: 1.091
C5-H18: 1.085
C5-H19: 1.093
C7-H20: 1.084
C8-H21: 1.083
C9-H22: 1.090
C9-H23: 1.094
O12-H24: 0.965

angle: value (degrees)
C1-C2-C3: 124.1
C2-C3-O4: 109.8
C2-C3-S6: 110.3
O4-C3-S6: 113.1
C3-O4-C5: 113.5
C3-S6-C7: 98.8
S6-C7-C8: 123.2
C7-C8-C9: 122.2
C8-C9-C10: 112.7
C9-C10-O11: 126.2
C9-C10-O12: 111.2
O11-C10-O12: 122.7

## C=C[C@@H](OC)S/C=C\CC(=O)O

bond: length (Å)
C1=C2: 1.331
C2-C3: 1.494
C3-O4: 1.390
O4-C5: 1.415
C3-S6: 1.844
S6-C7: 1.750
C7=C8: 1.335
C8-C9: 1.494
C9-C10: 1.504
C10=O11: 1.202
C10-O12: 1.350
C1-H13: 1.080
C1-H14: 1.080
C2-H15: 1.082
C3-H16: 1.097
C5-H17: 1.093
C5-H18: 1.085
C5-H19: 1.091
C7-H20: 1.082
C8-H21: 1.081
C9-H22: 1.094
C9-H23: 1.093
O12-H24: 0.965

angle: value (degrees)
C1-C2-C3: 124.2
C2-C3-O4: 109.9
C2-C3-S6: 110.2
O4-C3-S6: 113.3
C3-O4-C5: 113.6
C3-S6-C7: 99.0
S6-C7-C8: 123.1
C7-C8-C9: 123.4
C8-C9-C10: 113.1
C9-C10-O11: 126.4
C9-C10-O12: 111.1
O11-C10-O12: 122.5